**Calculated geometry (gas phase, Å, at the energy minimum)**

27
C8H14N2O3
H 2.079 -0.838 -1.726
C 0.585 0.321 2.936
H 2.530 0.829 -1.340
H 0.142 -2.219 -0.521
H 0.990 0.365 0.896
H 0.828 2.416 -0.721
H -1.515 -0.022 3.018
H -0.071 2.108 -2.220
C 0.073 1.781 -1.182
O -2.452 0.364 1.009
O 0.868 0.689 4.061
H -0.847 -2.628 -2.009
H -0.863 1.904 -0.640
C -0.623 -0.574 2.734
H -0.793 -0.228 -2.700
O -0.739 -1.053 1.392
H 2.057 1.270 1.949
H -2.611 -0.976 -1.243
C -1.671 -0.466 0.616
C -0.567 -1.896 -1.268
C -0.505 -0.465 -1.676
C 1.770 0.202 -1.802
N 0.501 0.386 -1.108
N 1.278 0.649 1.827
C -1.632 -0.945 -0.790
H -0.509 -1.445 3.374
H 1.700 0.472 -2.865
SMILES: CN(C)[C@H]1C[C@H]1C(=O)OCC(N)=O

27
C8H14N2O3
C -1.208 -0.084 -3.068
O 0.888 -1.016 -1.808
H -1.019 -1.062 -3.504
O -2.754 0.550 -4.736
H 2.061 -0.210 0.429
H 1.193 -2.526 0.358
H 2.234 -1.160 3.352
H -3.258 0.532 -1.621
C 2.221 -0.085 3.189
C 1.214 -0.443 1.075
H 0.219 1.938 1.447
H 3.192 0.216 2.769
N -3.473 0.672 -2.589
H -0.986 -0.378 0.829
C -0.082 -0.717 0.348
H 2.094 0.413 4.149
C -0.040 -0.666 -1.123
C 1.067 1.698 2.086
C -2.556 0.412 -3.545
O -1.185 -0.162 -1.639
H 0.262 -2.229 1.921
H -4.380 0.993 -2.874
N 1.112 0.263 2.314
C 0.698 -1.831 1.018
H 0.942 2.212 3.037
H 1.982 2.072 1.606
H -0.439 0.599 -3.422
SMILES: CN(C)[C@H]1C[C@@H]1C(=O)OCC(N)=O

20
C6H9NO4
H 2.417 1.573 1.842
C 0.357 1.965 0.039
H -0.434 -1.645 -2.217
H -1.375 2.332 1.172
H 0.136 0.558 1.620
H 0.990 2.280 -0.783
H 2.512 -0.185 1.655
C -0.598 -0.938 -0.198
O 0.629 -0.416 -0.135
C -0.601 -2.052 -1.225
N -1.929 -2.715 -1.219
H 2.873 0.874 0.283
C 0.782 0.727 0.761
C 2.239 0.744 1.159
H -1.009 3.554 -0.168
C -0.732 2.657 0.366
O -2.756 -2.308 -2.018
O -1.550 -0.597 0.444
H 0.145 -2.799 -0.975
O -2.095 -3.606 -0.403
SMILES: C=C[C@H](C)OC(=O)C[N+](=O)[O-]

21
C10H7N3O
N 1.090 -0.455 2.401
H 1.339 -1.697 -0.226
C -0.328 0.874 1.357
C -0.679 -0.481 -3.625
H -0.445 -1.080 -4.498
C -0.915 0.764 -0.944
C 0.107 -1.007 -2.453
C 0.687 -0.851 -0.063
O 0.857 -1.955 -2.578
C 0.531 -0.225 1.166
H -1.474 1.139 -1.788
H -1.726 2.223 0.421
H -1.749 -0.529 -3.422
C 0.559 0.484 3.243
N -0.291 1.298 2.670
C 0.938 0.529 4.619
C -0.051 -0.340 -1.122
H -0.427 0.562 -3.817
H 1.762 -1.159 2.650
N 1.280 0.526 5.725
C -1.066 1.380 0.284
SMILES: CC(=O)c1ccc2nc(C#N)[nH]c2c1

49
C17H25N3O4
C -1.434 -1.353 2.043
H 3.443 3.263 -2.511
H -2.995 -0.526 1.111
H 2.600 -1.559 -2.661
H 1.685 -1.666 -4.152
H 0.170 0.222 4.653
O -1.702 -0.755 -0.693
C 0.684 -0.686 -0.998
O -1.309 1.597 1.301
H -0.943 -3.927 2.912
H -3.993 1.644 1.266
N 3.033 1.707 -5.464
H -1.407 -1.625 4.134
C 1.051 0.795 -0.876
H 0.156 -1.925 3.355
H -1.720 1.513 0.435
H -2.210 0.839 4.375
H -3.344 2.792 2.444
H 2.773 1.886 -0.827
H 0.303 1.385 -1.419
C 2.505 0.579 -4.986
N -2.476 -0.399 1.969
C 3.371 2.626 -4.557
C -0.711 -1.266 3.374
H -1.192 2.136 3.740
H 0.459 0.482 2.939
H -0.268 -0.544 -2.917
H -4.194 1.329 2.993
H 0.152 -2.174 -2.435
C -0.289 0.168 3.667
C -1.491 1.099 3.596
C -2.197 0.990 2.254
C 0.509 -1.142 -2.438
C 3.171 2.469 -3.195
H -0.307 -3.609 1.279
C 2.599 1.290 -2.714
C -3.518 1.737 2.245
C -1.213 -3.717 1.876
H -1.803 -4.541 1.490
N 2.403 1.102 -1.343
C 1.806 -1.078 -3.242
H 1.472 -1.262 -0.512
O -2.041 -2.571 1.779
O -0.331 -1.177 1.061
C 2.275 0.292 -3.642
H 1.000 1.084 0.173
H 2.257 -0.174 -5.726
C -0.598 -0.888 -0.217
H 3.810 3.539 -4.939
SMILES: CO[C@]1(OC(=O)[C@H]2CCc3cnccc3NC2)CCC[C@@](C)(O)N1

50
C16H30O3Si
H 0.697 -0.238 2.954
C -1.934 -0.396 -2.829
C -4.206 0.006 -3.230
H 1.841 -1.673 -0.174
H 1.108 -2.169 1.331
H -4.454 -1.057 -3.141
H 4.795 -0.063 1.639
H 3.251 2.633 2.559
H -0.927 -2.673 -0.758
C -2.573 -1.495 0.262
H -1.281 2.379 -1.254
H -0.348 2.341 -2.745
Si -0.469 0.094 -1.738
H 1.111 -0.257 -3.601
C 1.631 -1.344 0.847
H 4.107 -0.246 0.021
H -3.190 -1.966 1.024
H -1.205 1.841 1.847
H -2.130 -1.478 -2.784
H -4.015 0.231 -4.284
H -0.813 -2.537 1.001
C -1.991 -0.143 0.663
C -1.136 -2.027 0.096
C 2.949 -1.158 1.591
H -5.045 0.601 -2.880
C -0.624 -0.549 0.030
H 1.039 2.208 3.364
H 1.020 2.492 1.634
H -1.137 1.153 3.477
H 1.965 -0.293 -2.062
C 0.679 -0.138 0.787
C -0.985 0.929 2.421
C 2.822 1.648 2.365
C 1.308 1.764 2.399
H -2.482 0.761 0.286
H 2.756 -0.998 2.653
H 3.511 -2.095 1.535
O 3.286 1.232 1.090
H -3.121 -1.429 -0.674
O -3.089 0.331 -2.436
C -0.391 1.960 -1.723
H -1.688 -0.172 -3.877
C 0.460 0.503 2.184
C 3.859 -0.063 1.067
H 3.185 0.977 3.147
H 0.488 2.330 -1.193
H 1.183 0.631 0.196
C 1.054 -0.611 -2.569
O -1.908 -0.076 2.072
H 1.041 -1.701 -2.590
SMILES: COC[Si](C)(C)[C@]12CC[C@H]1OC[C@@H]1CCOCCC[C@H]12